Conformers, calculated (isolated molecules, atoms numbered as in the SMILES, hydrogens last, ±0.4 kJ/mol)

CC(=O)C[C@@H]1C(=O)NC(=O)[C@H]1[Si](C)(C)C

{"conformer": "1", "shape": "C1-C2-C4-C5 -174°; C2-C4-C5-C6 -174°; C9-C11-Si12-C13 54°", "delta_e_kj_per_mol": 0.00}
{"conformer": "2", "shape": "C1-C2-C4-C5 178°; C2-C4-C5-C6 58°; C9-C11-Si12-C13 173°", "delta_e_kj_per_mol": 0.13}
{"conformer": "3", "shape": "C1-C2-C4-C5 90°; C2-C4-C5-C6 -175°; C9-C11-Si12-C13 54°", "delta_e_kj_per_mol": 3.05}
{"conformer": "4", "shape": "C1-C2-C4-C5 133°; C2-C4-C5-C6 -75°; C9-C11-Si12-C13 -69°", "delta_e_kj_per_mol": 4.51}

CC(=O)N[C@@H]1C(=O)NC(=O)[C@H]1C(=O)O

{"conformer": "1", "shape": "C1-C2-N4-C5 -175°; C2-N4-C5-C6 52°; C9-C11-C12-O13 143°; C11-C12-O14-H22 11°; hydrogen bond O14-H···O10 1.87 Å", "delta_e_kj_per_mol": 0.00}
{"conformer": "2", "shape": "C1-C2-N4-C5 174°; C2-N4-C5-C6 176°; C9-C11-C12-O13 11°; C11-C12-O14-H22 -4°; hydrogen bond O14-H···O3 1.72 Å", "delta_e_kj_per_mol": 8.67}
{"conformer": "3", "shape": "C1-C2-N4-C5 171°; C2-N4-C5-C6 179°; C9-C11-C12-O13 78°; C11-C12-O14-H22 178°", "delta_e_kj_per_mol": 8.82}
{"conformer": "4", "shape": "C1-C2-N4-C5 -172°; C2-N4-C5-C6 51°; C9-C11-C12-O13 -119°; C11-C12-O14-H22 -178°", "delta_e_kj_per_mol": 13.57}
{"conformer": "5", "shape": "C1-C2-N4-C5 172°; C2-N4-C5-C6 -171°; C9-C11-C12-O13 -105°; C11-C12-O14-H22 -180°", "delta_e_kj_per_mol": 14.41}

CC(=O)N[C@@H]1C(=O)NC(=O)[C@@H]1C(C)(C)C

{"conformer": "1", "shape": "C1-C2-N4-C5 168°; C2-N4-C5-C6 -153°; C9-C11-C12-C13 -63°", "delta_e_kj_per_mol": 0.00}
{"conformer": "2", "shape": "C1-C2-N4-C5 168°; C2-N4-C5-C6 -154°; C9-C11-C12-C13 176°", "delta_e_kj_per_mol": 0.40}
{"conformer": "3", "shape": "C1-C2-N4-C5 -170°; C2-N4-C5-C6 44°; C9-C11-C12-C13 -178°", "delta_e_kj_per_mol": 11.20}
{"conformer": "4", "shape": "C1-C2-N4-C5 -172°; C2-N4-C5-C6 44°; C9-C11-C12-C13 -55°", "delta_e_kj_per_mol": 11.69}
{"conformer": "5", "shape": "C1-C2-N4-C5 172°; C2-N4-C5-C6 -119°; C9-C11-C12-C13 67°", "delta_e_kj_per_mol": 13.31}

CC(=O)N[C@@H]1C(=O)NC(=O)[C@H]1C(C)(C)C

{"conformer": "1", "shape": "C1-C2-N4-C5 -172°; C2-N4-C5-C6 51°; C9-C11-C12-C13 172°", "delta_e_kj_per_mol": 0.00}
{"conformer": "2", "shape": "C1-C2-N4-C5 -176°; C2-N4-C5-C6 52°; C9-C11-C12-C13 172°", "delta_e_kj_per_mol": 0.62}
{"conformer": "3", "shape": "C1-C2-N4-C5 168°; C2-N4-C5-C6 -112°; C9-C11-C12-C13 172°", "delta_e_kj_per_mol": 3.36}
{"conformer": "4", "shape": "C1-C2-N4-C5 170°; C2-N4-C5-C6 -175°; C9-C11-C12-C13 56°", "delta_e_kj_per_mol": 9.69}
{"conformer": "5", "shape": "C1-C2-N4-C5 -14°; C2-N4-C5-C6 -80°; C9-C11-C12-C13 172°", "delta_e_kj_per_mol": 17.54}

CC(=O)N[C@@H]1C(=O)NC(=O)[C@@H]1[C@H]1CO1

{"conformer": "1", "shape": "C1-C2-N4-C5 -179°; C2-N4-C5-C6 49°; C9-C11-C12-C13 97°", "delta_e_kj_per_mol": 0.00}
{"conformer": "2", "shape": "C1-C2-N4-C5 173°; C2-N4-C5-C6 -161°; C9-C11-C12-C13 89°", "delta_e_kj_per_mol": 4.76}
{"conformer": "3", "shape": "C1-C2-N4-C5 167°; C2-N4-C5-C6 -110°; C9-C11-C12-C13 -165°", "delta_e_kj_per_mol": 6.62}
{"conformer": "4", "shape": "C1-C2-N4-C5 169°; C2-N4-C5-C6 -170°; C9-C11-C12-C13 -23°", "delta_e_kj_per_mol": 9.25}
{"conformer": "5", "shape": "C1-C2-N4-C5 -179°; C2-N4-C5-C6 -108°; C9-C11-C12-C13 99°", "delta_e_kj_per_mol": 10.19}

CC(=O)N[C@@H]1C(=O)NC(=O)[C@H]1[C@@H]1CO1

{"conformer": "1", "shape": "C1-C2-N4-C5 -170°; C2-N4-C5-C6 52°; C9-C11-C12-C13 155°", "delta_e_kj_per_mol": 0.00}
{"conformer": "2", "shape": "C1-C2-N4-C5 172°; C2-N4-C5-C6 -177°; C9-C11-C12-C13 151°", "delta_e_kj_per_mol": 3.18}
{"conformer": "3", "shape": "C1-C2-N4-C5 -176°; C2-N4-C5-C6 53°; C9-C11-C12-C13 -99°", "delta_e_kj_per_mol": 4.93}
{"conformer": "4", "shape": "C1-C2-N4-C5 170°; C2-N4-C5-C6 -150°; C9-C11-C12-C13 -73°", "delta_e_kj_per_mol": 13.16}
{"conformer": "5", "shape": "C1-C2-N4-C5 171°; C2-N4-C5-C6 -149°; C9-C11-C12-C13 -74°", "delta_e_kj_per_mol": 13.58}